Conformers, calculated (gas phase, atoms numbered as in the SMILES, hydrogens last, from a machine-learned potential, ±0.4 kJ/mol)

**N#Cc1cc(C(=O)O)cc(C(F)F)c1C(=O)CC(F)(F)F**

| conformer | shape | ΔE (kJ/mol) |
| --- | --- | --- |
| 1 | C4-C5-C6-O7 0°; C5-C6-O8-H23 -180°; C9-C10-C11-F12 -123°; C10-C14-C15-O16 60°; C14-C15-C17-C18 -178° | 0.00 |
| 2 | C4-C5-C6-O7 -180°; C5-C6-O8-H23 180°; C9-C10-C11-F12 6°; C10-C14-C15-O16 -61°; C14-C15-C17-C18 -179° | 0.09 |
| 3 | C4-C5-C6-O7 -1°; C5-C6-O8-H23 180°; C9-C10-C11-F12 -6°; C10-C14-C15-O16 49°; C14-C15-C17-C18 52° | 0.15 |
| 4 | C4-C5-C6-O7 -179°; C5-C6-O8-H23 -180°; C9-C10-C11-F12 123°; C10-C14-C15-O16 -50°; C14-C15-C17-C18 -49° | 0.39 |
| 5 | C4-C5-C6-O7 0°; C5-C6-O8-H23 -180°; C9-C10-C11-F12 -72°; C10-C14-C15-O16 -54°; C14-C15-C17-C18 -54° | 0.74 |

**CS[C@H]1CC[C@H]2NCCCC[C@H]2[C@@H]1C**

| conformer | shape | ΔE (kJ/mol) |
| --- | --- | --- |
| 1 | C1-S2-C3-C4 -74°; S2 on C3 equatorial; N7 on C6 axial; C11 on C12 equatorial; C14 on C13 equatorial | 0.00 |
| 2 | C1-S2-C3-C4 66°; S2 on C3 equatorial; N7 on C6 axial; C11 on C12 equatorial; C14 on C13 equatorial | 2.18 |
| 3 | C1-S2-C3-C4 74° | 4.12 |
| 4 | C1-S2-C3-C4 -57° | 9.75 |
| 5 | C1-S2-C3-C4 76° | 11.95 |

**CS[C@H]1CC[C@H]2NCCCC[C@@H]2[C@@H]1C**

| conformer | shape | ΔE (kJ/mol) |
| --- | --- | --- |
| 1 | C1-S2-C3-C4 162°; S2 on C3 axial; N7 on C6 equatorial; C11 on C12 equatorial; C14 on C13 axial | 0.00 |
| 2 | C1-S2-C3-C4 74°; S2 on C3 axial; N7 on C6 equatorial; C11 on C12 equatorial; C14 on C13 axial | 0.03 |
| 3 | C1-S2-C3-C4 164°; S2 on C3 axial; N7 on C6 equatorial; C11 on C12 equatorial; C14 on C13 axial | 5.28 |
| 4 | C1-S2-C3-C4 67°; S2 on C3 axial; N7 on C6 equatorial; C11 on C12 equatorial; C14 on C13 axial | 5.61 |
| 5 | C1-S2-C3-C4 74° | 13.84 |

**CS[C@H]1CC[C@@H]2NCCCC[C@H]2[C@@H]1C**

| conformer | shape | ΔE (kJ/mol) |
| --- | --- | --- |
| 1 | C1-S2-C3-C4 65°; S2 on C3 equatorial; N7 on C6 equatorial; C11 on C12 equatorial; C14 on C13 equatorial | 0.00 |
| 2 | C1-S2-C3-C4 135°; S2 on C3 equatorial; N7 on C6 equatorial; C11 on C12 equatorial; C14 on C13 equatorial | 1.38 |
| 3 | C1-S2-C3-C4 -71°; S2 on C3 equatorial; N7 on C6 equatorial; C11 on C12 equatorial; C14 on C13 equatorial | 5.00 |
| 4 | C1-S2-C3-C4 135°; S2 on C3 equatorial; N7 on C6 equatorial; C11 on C12 equatorial; C14 on C13 equatorial | 6.85 |
| 5 | C1-S2-C3-C4 -76°; S2 on C3 equatorial; N7 on C6 equatorial; C11 on C12 equatorial; C14 on C13 equatorial | 7.10 |

**C=C/C=C(\C)C(=O)C=C**

| conformer | shape | ΔE (kJ/mol) |
| --- | --- | --- |
| 1 | C1-C2-C3-C4 179°; C3-C4-C6-O7 167°; C4-C6-C8-C9 168° | 0.00 |
| 2 | C1-C2-C3-C4 -178°; C3-C4-C6-O7 -153°; C4-C6-C8-C9 35° | 3.44 |
| 3 | C1-C2-C3-C4 180°; C3-C4-C6-O7 -7°; C4-C6-C8-C9 175° | 6.35 |
| 4 | C1-C2-C3-C4 179°; C3-C4-C6-O7 -32°; C4-C6-C8-C9 -28° | 13.55 |

**CSC[C@H](C)OC(=O)Cc1ccc(N)cc1**

| conformer | shape | ΔE (kJ/mol) |
| --- | --- | --- |
| 1 | C1-S2-C3-C4 -80°; S2-C3-C4-C5 -76°; C3-C4-O6-C7 -79°; C4-O6-C7-O8 -6°; O6-C7-C9-C10 -83° | 0.00 |
| 2 | C1-S2-C3-C4 -81°; S2-C3-C4-C5 -77°; C3-C4-O6-C7 -79°; C4-O6-C7-O8 -6°; O6-C7-C9-C10 -84° | 0.16 |
| 3 | C1-S2-C3-C4 -81°; S2-C3-C4-C5 -75°; C3-C4-O6-C7 -82°; C4-O6-C7-O8 4°; O6-C7-C9-C10 79° | 1.80 |
| 4 | C1-S2-C3-C4 -75°; S2-C3-C4-C5 -70°; C3-C4-O6-C7 -149°; C4-O6-C7-O8 -3°; O6-C7-C9-C10 -76° | 4.75 |
| 5 | C1-S2-C3-C4 -78°; S2-C3-C4-C5 -73°; C3-C4-O6-C7 -80°; C4-O6-C7-O8 0°; O6-C7-C9-C10 170° | 5.13 |